## Computed reaction enthalpies from bond strengths (gas phase, 298.15 K, bond dissociation enthalpies in kJ/mol, ±2 kJ/mol)

CCCNC(=O)OCOC + Cl -> COCCl + CCCNC(=O)O; broken C-O in CCCNC(=O)OCOC 377, Cl-H in Cl 431; formed C-Cl in COCCl 349, O-H in CCCNC(=O)O 460; ΔH 808 - 809 = -1 kJ/mol